Conformers, calculated (isolated molecules, atoms numbered as in the SMILES, hydrogens last, ±0.004 eV)

C=C[C@H]1C[C@H](CCO)SC[C@H]1[C@H](O)[C@@H](CC#N)CC1CC1:

conformer: shape, relative energy (eV)
- 1: C1-C2-C3-C4 126°; C4-C5-C6-C7 56°; C5-C6-C7-O8 55°; C6-C7-O8-H33 179°; C10-C11-C12-O13 73°; C2 on C3 equatorial; C6 on C5 axial; C12 on C11 axial, 0.000
- 2: C1-C2-C3-C4 -135°; C4-C5-C6-C7 65°; C5-C6-C7-O8 56°; C6-C7-O8-H33 61°; C10-C11-C12-O13 20°; C2 on C3 axial; C6 on C5 equatorial; C12 on C11 equatorial, 0.221
- 3: C1-C2-C3-C4 -5°; C4-C5-C6-C7 165°; C5-C6-C7-O8 -180°; C6-C7-O8-H33 -176°; C10-C11-C12-O13 45°; C2 on C3 equatorial; C6 on C5 axial; C12 on C11 axial, 0.239
- 4: C1-C2-C3-C4 11°; C4-C5-C6-C7 72°; C5-C6-C7-O8 177°; C6-C7-O8-H33 63°; C10-C11-C12-O13 44°; C2 on C3 axial; C6 on C5 equatorial; C12 on C11 equatorial, 0.263
- 5: C1-C2-C3-C4 10°; C4-C5-C6-C7 -61°; C5-C6-C7-O8 -178°; C6-C7-O8-H33 -65°; C10-C11-C12-O13 -61°; C2 on C3 axial; C6 on C5 equatorial; C12 on C11 equatorial, 0.268

C=C[C@H]1C[C@H](CCO)SC[C@@H]1[C@H](O)[C@H](CC#N)CC1CC1:

- 1: C1-C2-C3-C4 -2°; C4-C5-C6-C7 62°; C5-C6-C7-O8 53°; C6-C7-O8-H33 66°; C10-C11-C12-O13 -93°; C2 on C3 axial; C6 on C5 equatorial; C12 on C11 axial, 0.000
- 2: C1-C2-C3-C4 -131°; C4-C5-C6-C7 170°; C5-C6-C7-O8 -61°; C6-C7-O8-H33 -69°; C10-C11-C12-O13 -95°; C2 on C3 axial; C6 on C5 equatorial; C12 on C11 axial, 0.050
- 3: C1-C2-C3-C4 -139°; C4-C5-C6-C7 176°; C5-C6-C7-O8 -179°; C6-C7-O8-H33 63°; C10-C11-C12-O13 -148°; C2 on C3 axial; C6 on C5 equatorial; C12 on C11 axial, 0.145
- 4: C1-C2-C3-C4 12°; C4-C5-C6-C7 -63°; C5-C6-C7-O8 -79°; C6-C7-O8-H33 68°; C10-C11-C12-O13 -68°; C2 on C3 axial; C6 on C5 equatorial; C12 on C11 axial, 0.176
- 5: C1-C2-C3-C4 115°; C4-C5-C6-C7 172°; C5-C6-C7-O8 -179°; C6-C7-O8-H33 -174°; C10-C11-C12-O13 -63°, 0.182

C=C[C@H]1C[C@H](CN([C@H]2CNSC2)[Si](C)(C)C)c2ccccc21:

- 1: C1-C2-C3-C4 123°; C4-C5-C6-N7 -180°; C5-C6-N7-C8 -79°; C6-N7-C8-C9 -43°; C6-N7-Si13-C14 -14°, 0.000
- 2: C1-C2-C3-C4 124°; C4-C5-C6-N7 -176°; C5-C6-N7-C8 -78°; C6-N7-C8-C9 -38°; C6-N7-Si13-C14 103°, 0.019
- 3: C1-C2-C3-C4 123°; C4-C5-C6-N7 -173°; C5-C6-N7-C8 100°; C6-N7-C8-C9 88°; C6-N7-Si13-C14 -134°, 0.030
- 4: C1-C2-C3-C4 -112°; C4-C5-C6-N7 62°; C5-C6-N7-C8 70°; C6-N7-C8-C9 118°; C6-N7-Si13-C14 -79°, 0.101
- 5: C1-C2-C3-C4 123°; C4-C5-C6-N7 61°; C5-C6-N7-C8 65°; C6-N7-C8-C9 131°; C6-N7-Si13-C14 43°, 0.101

C=C[C@H]1C[C@H](CN([C@@H]2CNSC2)[Si](C)(C)C)c2ccccc21:

- 1: C1-C2-C3-C4 124°; C4-C5-C6-N7 -176°; C5-C6-N7-C8 -76°; C6-N7-C8-C9 87°; C6-N7-Si13-C14 -138°, 0.000
- 2: C1-C2-C3-C4 9°; C4-C5-C6-N7 -177°; C5-C6-N7-C8 -74°; C6-N7-C8-C9 -127°; C6-N7-Si13-C14 -145°, 0.042
- 3: C1-C2-C3-C4 10°; C4-C5-C6-N7 -175°; C5-C6-N7-C8 -75°; C6-N7-C8-C9 -116°; C6-N7-Si13-C14 -37°, 0.044
- 4: C1-C2-C3-C4 123°; C4-C5-C6-N7 63°; C5-C6-N7-C8 -139°; C6-N7-C8-C9 59°; C6-N7-Si13-C14 34°, 0.046
- 5: C1-C2-C3-C4 125°; C4-C5-C6-N7 -173°; C5-C6-N7-C8 -89°; C6-N7-C8-C9 52°; C6-N7-Si13-C14 -170°, 0.111

C=C[C@H]1C[C@@H](CN([C@H]2CNSC2)[Si](C)(C)C)c2ccccc21:

- 1: C1-C2-C3-C4 123°; C4-C5-C6-N7 47°; C5-C6-N7-C8 76°; C6-N7-C8-C9 128°; C6-N7-Si13-C14 -92°, 0.000
- 2: C1-C2-C3-C4 121°; C4-C5-C6-N7 177°; C5-C6-N7-C8 -124°; C6-N7-C8-C9 -60°; C6-N7-Si13-C14 132°, 0.082
- 3: C1-C2-C3-C4 7°; C4-C5-C6-N7 -62°; C5-C6-N7-C8 -74°; C6-N7-C8-C9 125°; C6-N7-Si13-C14 -174°, 0.089
- 4: C1-C2-C3-C4 -123°; C4-C5-C6-N7 178°; C5-C6-N7-C8 95°; C6-N7-C8-C9 180°; C6-N7-Si13-C14 -91°, 0.095
- 5: C1-C2-C3-C4 9°; C4-C5-C6-N7 -71°; C5-C6-N7-C8 -97°; C6-N7-C8-C9 -76°; C6-N7-Si13-C14 -180°, 0.141

C=C[C@H]1C[C@@H](CN([C@@H]2CNSC2)[Si](C)(C)C)c2ccccc21:

- 1: C1-C2-C3-C4 122°; C4-C5-C6-N7 173°; C5-C6-N7-C8 -100°; C6-N7-C8-C9 -87°; C6-N7-Si13-C14 132°, 0.000
- 2: C1-C2-C3-C4 -119°; C4-C5-C6-N7 49°; C5-C6-N7-C8 78°; C6-N7-C8-C9 -171°; C6-N7-Si13-C14 16°, 0.051
- 3: C1-C2-C3-C4 9°; C4-C5-C6-N7 -63°; C5-C6-N7-C8 138°; C6-N7-C8-C9 59°; C6-N7-Si13-C14 -154°, 0.059
- 4: C1-C2-C3-C4 17°; C4-C5-C6-N7 -65°; C5-C6-N7-C8 -55°; C6-N7-C8-C9 89°; C6-N7-Si13-C14 94°, 0.059
- 5: C1-C2-C3-C4 122°; C4-C5-C6-N7 -57°; C5-C6-N7-C8 -57°; C6-N7-C8-C9 -48°; C6-N7-Si13-C14 133°, 0.066